Bond lengths and angles (calculated, isolated molecules, atoms numbered as in the SMILES, hydrogens last)

CON1CCC(OC(C)=O)CC1

{"bond": "C1-O2", "length_angstrom": 1.414}
{"bond": "O2-N3", "length_angstrom": 1.435}
{"bond": "N3-C4", "length_angstrom": 1.459}
{"bond": "C4-C5", "length_angstrom": 1.521}
{"bond": "C5-C6", "length_angstrom": 1.517}
{"bond": "C6-O7", "length_angstrom": 1.440}
{"bond": "O7-C8", "length_angstrom": 1.346}
{"bond": "C8-C9", "length_angstrom": 1.500}
{"bond": "C8=O10", "length_angstrom": 1.204}
{"bond": "C6-C11", "length_angstrom": 1.514}
{"bond": "C11-C12", "length_angstrom": 1.521}
{"bond": "C12-N3", "length_angstrom": 1.458}
{"bond": "C1-H13", "length_angstrom": 1.088}
{"bond": "C1-H14", "length_angstrom": 1.091}
{"bond": "C1-H15", "length_angstrom": 1.091}
{"bond": "C4-H16", "length_angstrom": 1.088}
{"bond": "C4-H17", "length_angstrom": 1.098}
{"bond": "C5-H18", "length_angstrom": 1.089}
{"bond": "C5-H19", "length_angstrom": 1.091}
{"bond": "C6-H20", "length_angstrom": 1.091}
{"bond": "C9-H21", "length_angstrom": 1.084}
{"bond": "C9-H22", "length_angstrom": 1.088}
{"bond": "C9-H23", "length_angstrom": 1.088}
{"bond": "C11-H24", "length_angstrom": 1.091}
{"bond": "C11-H25", "length_angstrom": 1.090}
{"bond": "C12-H26", "length_angstrom": 1.099}
{"bond": "C12-H27", "length_angstrom": 1.088}

{"angle": "C1-O2-N3", "value_degrees": 108.0}
{"angle": "O2-N3-C4", "value_degrees": 105.9}
{"angle": "O2-N3-C12", "value_degrees": 105.8}
{"angle": "C4-N3-C12", "value_degrees": 110.5}
{"angle": "N3-C4-C5", "value_degrees": 109.3}
{"angle": "C4-C5-C6", "value_degrees": 109.7}
{"angle": "C5-C6-O7", "value_degrees": 110.8}
{"angle": "C5-C6-C11", "value_degrees": 110.6}
{"angle": "O7-C6-C11", "value_degrees": 107.0}
{"angle": "C6-O7-C8", "value_degrees": 116.1}
{"angle": "O7-C8-C9", "value_degrees": 110.8}
{"angle": "O7-C8-O10", "value_degrees": 123.8}
{"angle": "C9-C8-O10", "value_degrees": 125.4}
{"angle": "C6-C11-C12", "value_degrees": 109.8}

NC[C@H]1[C@@H]2[C@H](NS(=O)(=O)c3cn[nH]c3)C[C@@]21C/C=N\O

{"bond": "N1-C2", "length_angstrom": 1.463}
{"bond": "C2-C3", "length_angstrom": 1.504}
{"bond": "C3-C4", "length_angstrom": 1.505}
{"bond": "C4-C5", "length_angstrom": 1.526}
{"bond": "C5-N6", "length_angstrom": 1.455}
{"bond": "N6-S7", "length_angstrom": 1.629}
{"bond": "S7=O8", "length_angstrom": 1.426}
{"bond": "S7=O9", "length_angstrom": 1.425}
{"bond": "S7-C10", "length_angstrom": 1.738}
{"bond": "C10:C11", "length_angstrom": 1.409}
{"bond": "C11:N12", "length_angstrom": 1.327}
{"bond": "N12:N13", "length_angstrom": 1.349}
{"bond": "N13:C14", "length_angstrom": 1.343}
{"bond": "C5-C15", "length_angstrom": 1.550}
{"bond": "C15-C16", "length_angstrom": 1.531}
{"bond": "C16-C17", "length_angstrom": 1.506}
{"bond": "C17-C18", "length_angstrom": 1.498}
{"bond": "C18=N19", "length_angstrom": 1.276}
{"bond": "N19-O20", "length_angstrom": 1.406}
{"bond": "C16-C3", "length_angstrom": 1.497}
{"bond": "C16-C4", "length_angstrom": 1.535}
{"bond": "C14:C10", "length_angstrom": 1.379}
{"bond": "N1-H21", "length_angstrom": 1.014}
{"bond": "N1-H22", "length_angstrom": 1.012}
{"bond": "C2-H23", "length_angstrom": 1.096}
{"bond": "C2-H24", "length_angstrom": 1.091}
{"bond": "C3-H25", "length_angstrom": 1.087}
{"bond": "C4-H26", "length_angstrom": 1.081}
{"bond": "C5-H27", "length_angstrom": 1.086}
{"bond": "N6-H28", "length_angstrom": 1.011}
{"bond": "C11-H29", "length_angstrom": 1.076}
{"bond": "N13-H30", "length_angstrom": 1.003}
{"bond": "C14-H31", "length_angstrom": 1.075}
{"bond": "C15-H32", "length_angstrom": 1.087}
{"bond": "C15-H33", "length_angstrom": 1.091}
{"bond": "C17-H34", "length_angstrom": 1.089}
{"bond": "C17-H35", "length_angstrom": 1.089}
{"bond": "C18-H36", "length_angstrom": 1.083}
{"bond": "O20-H37", "length_angstrom": 0.960}

{"angle": "N1-C2-C3", "value_degrees": 109.5}
{"angle": "C2-C3-C4", "value_degrees": 115.9}
{"angle": "C2-C3-C16", "value_degrees": 120.2}
{"angle": "C4-C3-C16", "value_degrees": 61.5}
{"angle": "C3-C4-C5", "value_degrees": 111.0}
{"angle": "C3-C4-C16", "value_degrees": 59.0}
{"angle": "C5-C4-C16", "value_degrees": 90.3}
{"angle": "C4-C5-N6", "value_degrees": 120.7}
{"angle": "C4-C5-C15", "value_degrees": 89.8}
{"angle": "N6-C5-C15", "value_degrees": 114.6}
{"angle": "C5-N6-S7", "value_degrees": 120.6}
{"angle": "N6-S7-O8", "value_degrees": 105.9}
{"angle": "N6-S7-O9", "value_degrees": 106.4}
{"angle": "N6-S7-C10", "value_degrees": 107.4}

NCc1nnc[nH]1

{"bond": "N1-C2", "length_angstrom": 1.464}
{"bond": "C2-C3", "length_angstrom": 1.489}
{"bond": "C3:N4", "length_angstrom": 1.306}
{"bond": "N4:N5", "length_angstrom": 1.386}
{"bond": "N5:C6", "length_angstrom": 1.305}
{"bond": "C6:N7", "length_angstrom": 1.361}
{"bond": "N7:C3", "length_angstrom": 1.359}
{"bond": "N1-H8", "length_angstrom": 1.012}
{"bond": "N1-H9", "length_angstrom": 1.010}
{"bond": "C2-H10", "length_angstrom": 1.091}
{"bond": "C2-H11", "length_angstrom": 1.090}
{"bond": "C6-H12", "length_angstrom": 1.075}
{"bond": "N7-H13", "length_angstrom": 1.004}

{"angle": "N1-C2-C3", "value_degrees": 109.4}
{"angle": "C2-C3-N4", "value_degrees": 127.0}
{"angle": "C2-C3-N7", "value_degrees": 122.6}
{"angle": "N4-C3-N7", "value_degrees": 110.4}
{"angle": "C3-N4-N5", "value_degrees": 107.3}
{"angle": "N4-N5-C6", "value_degrees": 107.0}
{"angle": "N5-C6-N7", "value_degrees": 110.6}
{"angle": "C6-N7-C3", "value_degrees": 104.8}

CC(=O)OCSSCc1ccc(C#N)cc1

{"bond": "C1-C2", "length_angstrom": 1.495}
{"bond": "C2=O3", "length_angstrom": 1.204}
{"bond": "C2-O4", "length_angstrom": 1.355}
{"bond": "O4-C5", "length_angstrom": 1.415}
{"bond": "C5-S6", "length_angstrom": 1.818}
{"bond": "S6-S7", "length_angstrom": 2.029}
{"bond": "S7-C8", "length_angstrom": 1.828}
{"bond": "C8-C9", "length_angstrom": 1.498}
{"bond": "C9:C10", "length_angstrom": 1.396}
{"bond": "C10:C11", "length_angstrom": 1.386}
{"bond": "C11:C12", "length_angstrom": 1.396}
{"bond": "C12-C13", "length_angstrom": 1.434}
{"bond": "C13#N14", "length_angstrom": 1.158}
{"bond": "C12:C15", "length_angstrom": 1.396}
{"bond": "C15:C16", "length_angstrom": 1.387}
{"bond": "C16:C9", "length_angstrom": 1.395}
{"bond": "C1-H17", "length_angstrom": 1.087}
{"bond": "C1-H18", "length_angstrom": 1.089}
{"bond": "C1-H19", "length_angstrom": 1.084}
{"bond": "C5-H20", "length_angstrom": 1.085}
{"bond": "C5-H21", "length_angstrom": 1.087}
{"bond": "C8-H22", "length_angstrom": 1.088}
{"bond": "C8-H23", "length_angstrom": 1.087}
{"bond": "C10-H24", "length_angstrom": 1.082}
{"bond": "C11-H25", "length_angstrom": 1.080}
{"bond": "C15-H26", "length_angstrom": 1.080}
{"bond": "C16-H27", "length_angstrom": 1.082}

{"angle": "C1-C2-O3", "value_degrees": 125.8}
{"angle": "C1-C2-O4", "value_degrees": 110.4}
{"angle": "O3-C2-O4", "value_degrees": 123.9}
{"angle": "C2-O4-C5", "value_degrees": 116.1}
{"angle": "O4-C5-S6", "value_degrees": 111.8}
{"angle": "C5-S6-S7", "value_degrees": 102.2}
{"angle": "S6-S7-C8", "value_degrees": 103.2}
{"angle": "S7-C8-C9", "value_degrees": 107.1}
{"angle": "C8-C9-C10", "value_degrees": 119.9}
{"angle": "C8-C9-C16", "value_degrees": 120.7}
{"angle": "C10-C9-C16", "value_degrees": 119.5}
{"angle": "C9-C10-C11", "value_degrees": 120.4}
{"angle": "C10-C11-C12", "value_degrees": 119.7}
{"angle": "C11-C12-C13", "value_degrees": 119.8}

CC(=O)O[C@H](O)C[N+](=O)[O-]

{"bond": "C1-C2", "length_angstrom": 1.494}
{"bond": "C2=O3", "length_angstrom": 1.207}
{"bond": "C2-O4", "length_angstrom": 1.350}
{"bond": "O4-C5", "length_angstrom": 1.436}
{"bond": "C5-O6", "length_angstrom": 1.381}
{"bond": "C5-C7", "length_angstrom": 1.508}
{"bond": "C7-N8", "length_angstrom": 1.491}
{"bond": "N8=O9", "length_angstrom": 1.218}
{"bond": "N8-O10", "length_angstrom": 1.222}
{"bond": "C1-H11", "length_angstrom": 1.088}
{"bond": "C1-H12", "length_angstrom": 1.084}
{"bond": "C1-H13", "length_angstrom": 1.087}
{"bond": "C5-H14", "length_angstrom": 1.088}
{"bond": "O6-H15", "length_angstrom": 0.964}
{"bond": "C7-H16", "length_angstrom": 1.086}
{"bond": "C7-H17", "length_angstrom": 1.084}

{"angle": "C1-C2-O3", "value_degrees": 126.0}
{"angle": "C1-C2-O4", "value_degrees": 111.6}
{"angle": "O3-C2-O4", "value_degrees": 122.4}
{"angle": "C2-O4-C5", "value_degrees": 113.9}
{"angle": "O4-C5-O6", "value_degrees": 112.3}
{"angle": "O4-C5-C7", "value_degrees": 105.7}
{"angle": "O6-C5-C7", "value_degrees": 106.8}
{"angle": "C5-C7-N8", "value_degrees": 110.3}
{"angle": "C7-N8-O9", "value_degrees": 117.6}
{"angle": "C7-N8-O10", "value_degrees": 116.8}
{"angle": "O9-N8-O10", "value_degrees": 125.6}

C[C@]1(O)[C@H](N)[C@H]1CN[C@H]1CC[C@@H]2CCC[C@H]21

{"bond": "C1-C2", "length_angstrom": 1.500}
{"bond": "C2-O3", "length_angstrom": 1.401}
{"bond": "C2-C4", "length_angstrom": 1.504}
{"bond": "C4-N5", "length_angstrom": 1.438}
{"bond": "C4-C6", "length_angstrom": 1.507}
{"bond": "C6-C7", "length_angstrom": 1.505}
{"bond": "C7-N8", "length_angstrom": 1.468}
{"bond": "N8-C9", "length_angstrom": 1.464}
{"bond": "C9-C10", "length_angstrom": 1.560}
{"bond": "C10-C11", "length_angstrom": 1.554}
{"bond": "C11-C12", "length_angstrom": 1.518}
{"bond": "C12-C13", "length_angstrom": 1.519}
{"bond": "C13-C14", "length_angstrom": 1.558}
{"bond": "C14-C15", "length_angstrom": 1.559}
{"bond": "C15-C16", "length_angstrom": 1.521}
{"bond": "C6-C2", "length_angstrom": 1.512}
{"bond": "C16-C9", "length_angstrom": 1.525}
{"bond": "C16-C12", "length_angstrom": 1.519}
{"bond": "C1-H17", "length_angstrom": 1.089}
{"bond": "C1-H18", "length_angstrom": 1.090}
{"bond": "C1-H19", "length_angstrom": 1.090}
{"bond": "O3-H20", "length_angstrom": 0.972}
{"bond": "C4-H21", "length_angstrom": 1.083}
{"bond": "N5-H22", "length_angstrom": 1.012}
{"bond": "N5-H23", "length_angstrom": 1.010}
{"bond": "C6-H24", "length_angstrom": 1.085}
{"bond": "C7-H25", "length_angstrom": 1.098}
{"bond": "C7-H26", "length_angstrom": 1.089}
{"bond": "N8-H27", "length_angstrom": 1.014}
{"bond": "C9-H28", "length_angstrom": 1.098}
{"bond": "C10-H29", "length_angstrom": 1.090}
{"bond": "C10-H30", "length_angstrom": 1.089}
{"bond": "C11-H31", "length_angstrom": 1.089}
{"bond": "C11-H32", "length_angstrom": 1.093}
{"bond": "C12-H33", "length_angstrom": 1.096}
{"bond": "C13-H34", "length_angstrom": 1.092}
{"bond": "C13-H35", "length_angstrom": 1.089}
{"bond": "C14-H36", "length_angstrom": 1.089}
{"bond": "C14-H37", "length_angstrom": 1.089}
{"bond": "C15-H38", "length_angstrom": 1.089}
{"bond": "C15-H39", "length_angstrom": 1.092}
{"bond": "C16-H40", "length_angstrom": 1.098}

{"angle": "C1-C2-O3", "value_degrees": 113.9}
{"angle": "C1-C2-C4", "value_degrees": 121.2}
{"angle": "C1-C2-C6", "value_degrees": 120.4}
{"angle": "O3-C2-C4", "value_degrees": 115.5}
{"angle": "O3-C2-C6", "value_degrees": 115.5}
{"angle": "C4-C2-C6", "value_degrees": 60.0}
{"angle": "C2-C4-N5", "value_degrees": 124.8}
{"angle": "C2-C4-C6", "value_degrees": 60.3}
{"angle": "N5-C4-C6", "value_degrees": 119.7}
{"angle": "C4-C6-C7", "value_degrees": 120.7}
{"angle": "C4-C6-C2", "value_degrees": 59.8}
{"angle": "C7-C6-C2", "value_degrees": 117.5}
{"angle": "C6-C7-N8", "value_degrees": 109.9}
{"angle": "C7-N8-C9", "value_degrees": 112.8}